## Molecules in contact (computed, gas phase, best geometry found, against the relaxed molecules far apart, ±0.4 kJ/mol)

pair: interaction energy (kJ/mol) | closest contact
[SH-] with Fc1ccccc1: -42 | S···H 2.80 Å

14
[SH-] and Fc1ccccc1, interaction energy -42 kJ/mol
S -1.02 -3.47 -1.90
H -1.43 -4.21 -0.86
F -0.53 3.09 1.08
C -0.16 1.86 0.65
C 1.16 1.48 0.81
C 1.53 0.21 0.37
C 0.59 -0.64 -0.21
C -0.73 -0.23 -0.36
C -1.12 1.04 0.08
H 1.86 2.16 1.26
H 2.56 -0.11 0.48
H 0.85 -1.63 -0.57
H -1.42 -0.92 -0.82
H -2.13 1.39 -0.02